**Conformers (computed, gas phase, atoms numbered as in the SMILES, hydrogens last, from a machine-learned potential, ±0.1 kcal/mol)**

C=C/C=C/C=C\C=C\C(=C)C:

{"conformer": "1", "shape": "C1-C2-C3-C4 -180°; C3-C4-C5-C6 -180°; C5-C6-C7-C8 -180°; C7-C8-C9-C10 180°", "relative_energy_kcal_per_mol": 0.00}
{"conformer": "2", "shape": "C1-C2-C3-C4 180°; C3-C4-C5-C6 -180°; C5-C6-C7-C8 -180°; C7-C8-C9-C10 33°", "relative_energy_kcal_per_mol": 3.16}
{"conformer": "3", "shape": "C1-C2-C3-C4 180°; C3-C4-C5-C6 -38°; C5-C6-C7-C8 175°; C7-C8-C9-C10 180°", "relative_energy_kcal_per_mol": 3.25}
{"conformer": "4", "shape": "C1-C2-C3-C4 -180°; C3-C4-C5-C6 -176°; C5-C6-C7-C8 39°; C7-C8-C9-C10 -180°", "relative_energy_kcal_per_mol": 3.37}
{"conformer": "5", "shape": "C1-C2-C3-C4 28°; C3-C4-C5-C6 -180°; C5-C6-C7-C8 -180°; C7-C8-C9-C10 33°", "relative_energy_kcal_per_mol": 6.25}

C=C/C=C/C=C/C=C/C(F)(F)F:

{"conformer": "1", "shape": "C1-C2-C3-C4 -180°; C3-C4-C5-C6 180°; C5-C6-C7-C8 180°; C7-C8-C9-F10 0°", "relative_energy_kcal_per_mol": 0.00}
{"conformer": "2", "shape": "C1-C2-C3-C4 -179°; C3-C4-C5-C6 179°; C5-C6-C7-C8 -28°; C7-C8-C9-F10 121°", "relative_energy_kcal_per_mol": 3.09}
{"conformer": "3", "shape": "C1-C2-C3-C4 28°; C3-C4-C5-C6 -179°; C5-C6-C7-C8 -180°; C7-C8-C9-F10 3°", "relative_energy_kcal_per_mol": 3.12}
{"conformer": "4", "shape": "C1-C2-C3-C4 -180°; C3-C4-C5-C6 21°; C5-C6-C7-C8 -180°; C7-C8-C9-F10 1°", "relative_energy_kcal_per_mol": 3.18}
{"conformer": "5", "shape": "C1-C2-C3-C4 30°; C3-C4-C5-C6 25°; C5-C6-C7-C8 -180°; C7-C8-C9-F10 -120°", "relative_energy_kcal_per_mol": 6.27}

C=C/C=C/C=C\C=C/C(F)(F)F:

{"conformer": "1", "shape": "C1-C2-C3-C4 180°; C3-C4-C5-C6 -180°; C5-C6-C7-C8 180°; C7-C8-C9-F10 -121°", "relative_energy_kcal_per_mol": 0.00}
{"conformer": "2", "shape": "C1-C2-C3-C4 -180°; C3-C4-C5-C6 39°; C5-C6-C7-C8 -170°; C7-C8-C9-F10 173°", "relative_energy_kcal_per_mol": 2.44}
{"conformer": "3", "shape": "C1-C2-C3-C4 -29°; C3-C4-C5-C6 -180°; C5-C6-C7-C8 178°; C7-C8-C9-F10 -6°", "relative_energy_kcal_per_mol": 3.07}
{"conformer": "4", "shape": "C1-C2-C3-C4 179°; C3-C4-C5-C6 -178°; C5-C6-C7-C8 57°; C7-C8-C9-F10 15°", "relative_energy_kcal_per_mol": 3.60}

C=C/C=C/C=C/C=C/C1CC1:

{"conformer": "1", "shape": "C1-C2-C3-C4 179°; C3-C4-C5-C6 -180°; C5-C6-C7-C8 180°; C7-C8-C9-C10 -90°", "relative_energy_kcal_per_mol": 0.00}
{"conformer": "2", "shape": "C1-C2-C3-C4 -180°; C3-C4-C5-C6 180°; C5-C6-C7-C8 -29°; C7-C8-C9-C10 -91°", "relative_energy_kcal_per_mol": 3.05}
{"conformer": "3", "shape": "C1-C2-C3-C4 27°; C3-C4-C5-C6 -180°; C5-C6-C7-C8 -180°; C7-C8-C9-C10 19°", "relative_energy_kcal_per_mol": 3.13}
{"conformer": "4", "shape": "C1-C2-C3-C4 26°; C3-C4-C5-C6 -179°; C5-C6-C7-C8 -179°; C7-C8-C9-C10 -32°", "relative_energy_kcal_per_mol": 3.48}
{"conformer": "5", "shape": "C1-C2-C3-C4 -180°; C3-C4-C5-C6 26°; C5-C6-C7-C8 31°; C7-C8-C9-C10 19°", "relative_energy_kcal_per_mol": 6.19}

C=C/C=C/C=C/C=C\C1CC1:

{"conformer": "1", "shape": "C1-C2-C3-C4 -180°; C3-C4-C5-C6 -180°; C5-C6-C7-C8 179°; C7-C8-C9-C10 147°", "relative_energy_kcal_per_mol": 0.00}
{"conformer": "2", "shape": "C1-C2-C3-C4 -180°; C3-C4-C5-C6 -180°; C5-C6-C7-C8 180°; C7-C8-C9-C10 36°", "relative_energy_kcal_per_mol": 1.12}
{"conformer": "3", "shape": "C1-C2-C3-C4 -180°; C3-C4-C5-C6 179°; C5-C6-C7-C8 -36°; C7-C8-C9-C10 -159°", "relative_energy_kcal_per_mol": 1.25}
{"conformer": "4", "shape": "C1-C2-C3-C4 -28°; C3-C4-C5-C6 178°; C5-C6-C7-C8 177°; C7-C8-C9-C10 147°", "relative_energy_kcal_per_mol": 3.14}
{"conformer": "5", "shape": "C1-C2-C3-C4 -180°; C3-C4-C5-C6 23°; C5-C6-C7-C8 -179°; C7-C8-C9-C10 -79°", "relative_energy_kcal_per_mol": 3.15}

C=C/C=C/C=C\C=C/C1CC1:

{"conformer": "1", "shape": "C1-C2-C3-C4 179°; C3-C4-C5-C6 176°; C5-C6-C7-C8 -51°; C7-C8-C9-C10 -153°", "relative_energy_kcal_per_mol": 0.00}
{"conformer": "2", "shape": "C1-C2-C3-C4 180°; C3-C4-C5-C6 180°; C5-C6-C7-C8 -179°; C7-C8-C9-C10 -77°", "relative_energy_kcal_per_mol": 0.13}
{"conformer": "3", "shape": "C1-C2-C3-C4 -179°; C3-C4-C5-C6 -175°; C5-C6-C7-C8 49°; C7-C8-C9-C10 112°", "relative_energy_kcal_per_mol": 2.50}
{"conformer": "4", "shape": "C1-C2-C3-C4 -27°; C3-C4-C5-C6 179°; C5-C6-C7-C8 178°; C7-C8-C9-C10 143°", "relative_energy_kcal_per_mol": 3.22}
{"conformer": "5", "shape": "C1-C2-C3-C4 -180°; C3-C4-C5-C6 -37°; C5-C6-C7-C8 173°; C7-C8-C9-C10 70°", "relative_energy_kcal_per_mol": 3.40}